**Calculated isomers of C7H10O2 (gas phase, 298.15 K, ±0.8 kJ/mol)**

isomer	ΔH relative to the lowest isomer listed (kJ/mol)
O=C[C@H]1C=CCC[C@@H]1O	0
O=C[C@H]1C=CCC[C@H]1O	3